Bonds broken and formed, calculated (isolated molecules, 298.15 K, bond dissociation enthalpies in kJ/mol, ±2 kJ/mol)

CC(=O)OCC(O)CC(C)C + chloromethane, CCl -> CCC(O)CC(C)C + CC(=O)OCl; broken C-O in CC(=O)OCC(O)CC(C)C 379, C-Cl in chloromethane, CCl 350; formed C-C in CCC(O)CC(C)C 376, O-Cl in CC(=O)OCl 197; ΔH 729 - 573 = 156 kJ/mol

CC(=O)OCC(O)CC1CC1 + chlorine, ClCl -> CC(=O)OCl + OC(CCl)CC1CC1; broken O-C in CC(=O)OCC(O)CC1CC1 378, Cl-Cl in chlorine, ClCl 242; formed O-Cl in CC(=O)OCl 197, C-Cl in OC(CCl)CC1CC1 362; ΔH 620 - 559 = 61 kJ/mol

CC(=O)OCC(O)CC=O + hydrogen fluoride, F -> O=CCC(O)CF + acetic acid, CC(=O)O; broken C-O in CC(=O)OCC(O)CC=O 374, F-H in hydrogen fluoride, F 570; formed C-F in O=CCC(O)CF 474, O-H in acetic acid, CC(=O)O 457; ΔH 944 - 931 = 13 kJ/mol

CC(=O)OCC(O)CN + hydrogen fluoride, F -> CC(=O)OCC(O)CF + ammonia, N; broken C-N in CC(=O)OCC(O)CN 366, F-H in hydrogen fluoride, F 570; formed C-F in CC(=O)OCC(O)CF 475, N-H in ammonia, N 449; ΔH 936 - 924 = 12 kJ/mol

CC(C)(C)CC(O)CC(C)(C)C + methane, C -> CC(CC(C)(C)C)CC(C)(C)C + water, O; broken C-O in CC(C)(C)CC(O)CC(C)(C)C 383, C-H in methane, C 438; formed C-C in CC(CC(C)(C)C)CC(C)(C)C 345, O-H in water, O 496; ΔH 821 - 841 = -20 kJ/mol

CC(C)(C)CC(O)CON=O + chlorine, ClCl -> O=NOCC(O)CCl + CC(C)(C)Cl; broken C-C in CC(C)(C)CC(O)CON=O 360, Cl-Cl in chlorine, ClCl 242; formed C-Cl in O=NOCC(O)CCl 356, C-Cl in CC(C)(C)Cl 357; ΔH 602 - 713 = -111 kJ/mol